## Conformers, computed (gas phase, atoms numbered as in the SMILES, hydrogens last, ±0.004 eV)

### O=C(O)CC/C(O)=C/Cc1ccccc1

conformer,shape,energy above the lowest (eV)
1,O1-C2-O3-H16 -1°; O1-C2-C4-C5 -17°; C2-C4-C5-C6 -69°; C4-C5-C6-O7 -60°; C5-C6-O7-H21 165°,0.000
2,O1-C2-O3-H16 0°; O1-C2-C4-C5 -3°; C2-C4-C5-C6 -180°; C4-C5-C6-O7 60°; C5-C6-O7-H21 171°,0.021
3,O1-C2-O3-H16 2°; O1-C2-C4-C5 -117°; C2-C4-C5-C6 57°; C4-C5-C6-O7 67°; C5-C6-O7-H21 -175°,0.023
4,O1-C2-O3-H16 1°; O1-C2-C4-C5 25°; C2-C4-C5-C6 74°; C4-C5-C6-O7 67°; C5-C6-O7-H21 173°,0.026
5,O1-C2-O3-H16 0°; O1-C2-C4-C5 2°; C2-C4-C5-C6 -178°; C4-C5-C6-O7 64°; C5-C6-O7-H21 178°,0.056

### O=C(O)CC/C(O)=C\c1ccc(Cl)cc1

conformer,shape,energy above the lowest (eV)
1,O1-C2-O3-H16 1°; O1-C2-C4-C5 7°; C2-C4-C5-C6 -77°; C4-C5-C6-O7 74°; C5-C6-O7-H21 -8°; hydrogen bond O7-H···O1 1.87 Å,0.000
2,O1-C2-O3-H16 -2°; O1-C2-C4-C5 -10°; C2-C4-C5-C6 80°; C4-C5-C6-O7 -64°; C5-C6-O7-H21 -1°; hydrogen bond O7-H···O1 1.85 Å,0.023
3,O1-C2-O3-H16 -2°; O1-C2-C4-C5 -15°; C2-C4-C5-C6 82°; C4-C5-C6-O7 -59°; C5-C6-O7-H21 -5°; hydrogen bond O7-H···O1 1.84 Å,0.024
4,O1-C2-O3-H16 1°; O1-C2-C4-C5 17°; C2-C4-C5-C6 69°; C4-C5-C6-O7 49°; C5-C6-O7-H21 178°,0.075
5,O1-C2-O3-H16 0°; O1-C2-C4-C5 2°; C2-C4-C5-C6 -177°; C4-C5-C6-O7 69°; C5-C6-O7-H21 -179°,0.094

### O=C(O)CC/C(O)=C\c1ccc([N+](=O)[O-])cc1

conformer,shape,energy above the lowest (eV)
1,O1-C2-O3-H18 -1°; O1-C2-C4-C5 -7°; C2-C4-C5-C6 77°; C4-C5-C6-O7 -74°; C5-C6-O7-H23 9°; hydrogen bond O7-H···O1 1.86 Å,0.000
2,O1-C2-O3-H18 -2°; O1-C2-C4-C5 -16°; C2-C4-C5-C6 81°; C4-C5-C6-O7 -60°; C5-C6-O7-H23 -3°; hydrogen bond O7-H···O1 1.82 Å,0.026
3,O1-C2-O3-H18 -2°; O1-C2-C4-C5 109°; C2-C4-C5-C6 -67°; C4-C5-C6-O7 -77°; C5-C6-O7-H23 174°,0.141

### O=C/C=C(\O)CC(=O)O

conformer,shape,energy above the lowest (eV)
1,O1-C2-C3-C4 1°; C3-C4-O5-H12 1°; C3-C4-C6-C7 -107°; C4-C6-C7-O8 19°; C6-C7-O9-H15 -178°; hydrogen bond O5-H···O1 1.67 Å,0.000
2,O1-C2-C3-C4 0°; C3-C4-O5-H12 0°; C3-C4-C6-C7 123°; C4-C6-C7-O8 129°; C6-C7-O9-H15 180°; hydrogen bond O5-H···O1 1.66 Å,0.005
3,O1-C2-C3-C4 0°; C3-C4-O5-H12 0°; C3-C4-C6-C7 7°; C4-C6-C7-O8 19°; C6-C7-O9-H15 -177°; hydrogen bond O5-H···O1 1.65 Å,0.013
4,O1-C2-C3-C4 0°; C3-C4-O5-H12 -1°; C3-C4-C6-C7 116°; C4-C6-C7-O8 -139°; C6-C7-O9-H15 -5°; hydrogen bond O5-H···O1 1.63 Å,0.052
5,O1-C2-C3-C4 0°; C3-C4-O5-H12 0°; C3-C4-C6-C7 0°; C4-C6-C7-O8 -4°; C6-C7-O9-H15 0°; hydrogen bond O5-H···O1 1.65 Å,0.242

### O=C/C=C(\O)CC1CC1

conformer,shape,energy above the lowest (eV)
1,O1-C2-C3-C4 0°; C3-C4-O5-H12 0°; C3-C4-C6-C7 7°; C4-C6-C7-C8 -154°; hydrogen bond O5-H···O1 1.66 Å,0.000
2,O1-C2-C3-C4 0°; C3-C4-O5-H12 0°; C3-C4-C6-C7 118°; C4-C6-C7-C8 -152°; hydrogen bond O5-H···O1 1.66 Å,0.008
3,O1-C2-C3-C4 0°; C3-C4-O5-H12 0°; C3-C4-C6-C7 108°; C4-C6-C7-C8 155°; hydrogen bond O5-H···O1 1.66 Å,0.024
4,O1-C2-C3-C4 0°; C3-C4-O5-H12 0°; C3-C4-C6-C7 99°; C4-C6-C7-C8 -37°; hydrogen bond O5-H···O1 1.65 Å,0.062

### O=C/C=C(/O)Cc1ccc(Cl)cc1

conformer,shape,energy above the lowest (eV)
1,O1-C2-C3-C4 -8°; C3-C4-O5-H16 -3°; C3-C4-C6-C7 99°; C4-C6-C7-C8 -95°,0.000
2,O1-C2-C3-C4 -179°; C3-C4-O5-H16 -3°; C3-C4-C6-C7 107°; C4-C6-C7-C8 91°,0.025
3,O1-C2-C3-C4 -5°; C3-C4-O5-H16 171°; C3-C4-C6-C7 -142°; C4-C6-C7-C8 77°,0.032
4,O1-C2-C3-C4 -10°; C3-C4-O5-H16 -171°; C3-C4-C6-C7 112°; C4-C6-C7-C8 -75°,0.038